Bond dissociation enthalpies, computed (gas phase, 298.15 K, from a machine-learned potential, ±0.5 kcal/mol)

CSC1CCC(=O)C(C2CC2)C1

| bond | radicals formed | bond dissociation enthalpy (kcal/mol) |
| --- | --- | --- |
| C-H | CSC1CCC(=O)C(C2[CH]C2)C1 + hydrogen atom, [H] | 108.6 |
| C-H | CSC1CCC(=O)C([C]2CC2)C1 + hydrogen atom, [H] | 106.3 |
| C-H | CSC1[CH]C(C2CC2)C(=O)CC1 + hydrogen atom, [H] | 98.0 |
| C-H | CSC1[CH]CC(=O)C(C2CC2)C1 + hydrogen atom, [H] | 97.7 |
| C-H | [CH2]SC1CCC(=O)C(C2CC2)C1 + hydrogen atom, [H] | 93.5 |
| C-H | CS[C]1CCC(=O)C(C2CC2)C1 + hydrogen atom, [H] | 92.2 |
| C-H | CSC1C[CH]C(=O)C(C2CC2)C1 + hydrogen atom, [H] | 92.0 |
| C-C | CSC1C[CH]C(=O)CC1 + [CH]1CC1 | 90.0 |
| C-H | CSC1CCC(=O)[C](C2CC2)C1 + hydrogen atom, [H] | 85.5 |
| C-S | methyl radical, [CH3] + O=C1CCC([S])CC1C1CC1 | 73.6 |
| C-S | C[S] + O=C1CC[CH]CC1C1CC1 | 72.3 |

FC(F)c1cncnc1

| bond | radicals formed | bond dissociation enthalpy (kcal/mol) |
| --- | --- | --- |
| C-H | FC(F)c1cn[c]nc1 + hydrogen atom, [H] | 109.4 |
| C-F | fluorine atom, [F] + F[CH]c1cncnc1 | 107.5 |
| C-H | FC(F)c1[c]ncnc1 + hydrogen atom, [H] | 106.8 |
| C-C | F[CH]F + [c]1cncnc1 | 105.4 |
| C-H | F[C](F)c1cncnc1 + hydrogen atom, [H] | 94.0 |

N#CC1CCCC1c1ccccc1

| bond | radicals formed | bond dissociation enthalpy (kcal/mol) |
| --- | --- | --- |
| C-C | [C]#N + [CH]1CCCC1c1ccccc1 | 117.5 |
| C-H | N#CC1CCCC1c1cc[c]cc1 + hydrogen atom, [H] | 113.0 |
| C-H | N#CC1CCCC1c1c[c]ccc1 + hydrogen atom, [H] | 112.6 |
| C-H | N#CC1CCCC1c1[c]cccc1 + hydrogen atom, [H] | 111.6 |
| C-C | N#CC1[CH]CCC1 + phenyl radical, [c]1ccccc1 | 100.1 |
| C-H | N#CC1[CH]CCC1c1ccccc1 + hydrogen atom, [H] | 97.4 |
| C-H | N#CC1C[CH]CC1c1ccccc1 + hydrogen atom, [H] | 97.3 |
| C-H | N#CC1CC[CH]C1c1ccccc1 + hydrogen atom, [H] | 97.1 |
| C-H | N#C[C]1CCCC1c1ccccc1 + hydrogen atom, [H] | 88.0 |
| C-H | N#CC1CCC[C]1c1ccccc1 + hydrogen atom, [H] | 84.6 |

C#CC(C)CC(F)(F)F

| bond | radicals formed | bond dissociation enthalpy (kcal/mol) |
| --- | --- | --- |
| C-H | [C]#CC(C)CC(F)(F)F + hydrogen atom, [H] | 133.4 |
| C-F | C#CC(C)C[C](F)F + fluorine atom, [F] | 126.6 |
| C-C | [C]#C + C[CH]CC(F)(F)F | 121.9 |
| C-H | C#CC([CH2])CC(F)(F)F + hydrogen atom, [H] | 103.1 |
| C-H | C#CC(C)[CH]C(F)(F)F + hydrogen atom, [H] | 102.5 |
| C-C | C#CC([CH2])C + F[C](F)F | 100.8 |
| C-H | C#C[C](C)CC(F)(F)F + hydrogen atom, [H] | 86.6 |
| C-C | C#C[CH]C + [CH2]C(F)(F)F | 79.3 |
| C-C | C#C[CH]CC(F)(F)F + methyl radical, [CH3] | 77.9 |

CC(=O)NCNS(=O)(=O)COC(C)=O

| bond | radicals formed | bond dissociation enthalpy (kcal/mol) |
| --- | --- | --- |
| N-H | CC(=O)[N]CNS(=O)(=O)COC(C)=O + hydrogen atom, [H] | 111.6 |
| N-H | CC(=O)NC[N]S(=O)(=O)COC(C)=O + hydrogen atom, [H] | 108.3 |
| C-O | CC(=O)NCNS(=O)(=O)C[O] + acetyl radical, C[C]=O | 100.5 |
| C-N | acetyl radical, C[C]=O + CC(=O)OCS(=O)(=O)NC[NH] | 100.3 |
| C-H | [CH2]C(=O)OCS(=O)(=O)NCNC(C)=O + hydrogen atom, [H] | 99.8 |
| C-H | [CH2]C(=O)NCNS(=O)(=O)COC(C)=O + hydrogen atom, [H] | 99.0 |
| C-H | CC(=O)N[CH]NS(=O)(=O)COC(C)=O + hydrogen atom, [H] | 98.9 |
| C-H | CC(=O)NCNS(=O)(=O)[CH]OC(C)=O + hydrogen atom, [H] | 98.6 |
| C-C | CC(=O)NCNS(=O)(=O)CO[C]=O + methyl radical, [CH3] | 98.4 |
| C-N | CC([NH])=O + [CH2]NS(=O)(=O)COC(C)=O | 96.4 |
| C-C | methyl radical, [CH3] + CC(=O)OCS(=O)(=O)NCN[C]=O | 92.0 |
| C-N | [CH2]NC(C)=O + CC(=O)OCS([NH])(=O)=O | 90.5 |
| C-O | [CH2]S(=O)(=O)NCNC(C)=O + CC([O])=O | 88.3 |
| N-S | CC(=O)NC[NH] + CC(=O)OC[S](=O)=O | 78.9 |
| C-S | CC(=O)NCN[S](=O)=O + [CH2]OC(C)=O | 71.8 |

CC(C)(C)CNC(=O)OCCO

| bond | radicals formed | bond dissociation enthalpy (kcal/mol) |
| --- | --- | --- |
| N-H | CC(C)(C)C[N]C(=O)OCCO + hydrogen atom, [H] | 108.3 |
| O-H | CC(C)(C)CNC(=O)OCC[O] + hydrogen atom, [H] | 107.5 |
| C-N | CC(C)(C)C[NH] + O=[C]OCCO | 103.1 |
| C-H | [CH2]C(C)(C)CNC(=O)OCCO + hydrogen atom, [H] | 102.0 |
| C-O | CC(C)(C)CN[C]=O + [O]CCO | 100.3 |
| C-H | CC(C)(C)CNC(=O)O[CH]CO + hydrogen atom, [H] | 99.7 |
| C-N | [CH2]C(C)(C)C + [NH]C(=O)OCCO | 99.2 |
| C-H | CC(C)(C)[CH]NC(=O)OCCO + hydrogen atom, [H] | 98.0 |
| C-O | [CH2]COC(=O)NCC(C)(C)C + hydroxyl radical, [OH] | 96.8 |
| C-H | CC(C)(C)CNC(=O)OC[CH]O + hydrogen atom, [H] | 91.2 |
| C-O | CC(C)(C)CNC([O])=O + [CH2]CO | 91.1 |
| C-C | methyl radical, [CH3] + C[C](C)CNC(=O)OCCO | 88.3 |
| C-C | [CH2]OC(=O)NCC(C)(C)C + [CH2]O | 88.1 |
| C-C | tert-butyl radical, C[C](C)C + [CH2]NC(=O)OCCO | 82.5 |

CCC(C)Cc1ccccc1

| bond | radicals formed | bond dissociation enthalpy (kcal/mol) |
| --- | --- | --- |
| C-H | CCC(C)Cc1cc[c]cc1 + hydrogen atom, [H] | 112.8 |
| C-H | CCC(C)Cc1c[c]ccc1 + hydrogen atom, [H] | 112.4 |
| C-H | CCC(C)Cc1[c]cccc1 + hydrogen atom, [H] | 112.3 |
| C-C | [CH2]C(C)CC + phenyl radical, [c]1ccccc1 | 103.1 |
| C-H | [CH2]C(CC)Cc1ccccc1 + hydrogen atom, [H] | 101.7 |
| C-H | [CH2]CC(C)Cc1ccccc1 + hydrogen atom, [H] | 100.9 |
| C-H | C[CH]C(C)Cc1ccccc1 + hydrogen atom, [H] | 98.8 |
| C-H | CC[C](C)Cc1ccccc1 + hydrogen atom, [H] | 97.2 |
| C-C | methyl radical, [CH3] + [CH2]C(C)Cc1ccccc1 | 89.2 |
| C-C | CC[CH]Cc1ccccc1 + methyl radical, [CH3] | 88.7 |
| C-H | CCC(C)[CH]c1ccccc1 + hydrogen atom, [H] | 88.4 |
| C-C | ethyl radical, [CH2]C + C[CH]Cc1ccccc1 | 87.5 |
| C-C | C[CH]CC + benzyl radical, [CH2]c1ccccc1 | 75.8 |

NC(=O)CC(Br)C1CCC1

| bond | radicals formed | bond dissociation enthalpy (kcal/mol) |
| --- | --- | --- |
| N-H | [NH]C(=O)CC(Br)C1CCC1 + hydrogen atom, [H] | 112.5 |
| C-H | NC(=O)CC(Br)C1[CH]CC1 + hydrogen atom, [H] | 100.9 |
| C-H | NC(=O)CC(Br)C1C[CH]C1 + hydrogen atom, [H] | 100.2 |
| C-N | amino radical, [NH2] + O=[C]CC(Br)C1CCC1 | 100.2 |
| C-H | NC(=O)C[C](Br)C1CCC1 + hydrogen atom, [H] | 96.5 |
| C-H | NC(=O)CC(Br)[C]1CCC1 + hydrogen atom, [H] | 95.4 |
| C-H | NC(=O)[CH]C(Br)C1CCC1 + hydrogen atom, [H] | 93.9 |
| C-C | NC(=O)C[CH]Br + [CH]1CCC1 | 92.0 |
| C-C | N[C]=O + [CH2]C(Br)C1CCC1 | 87.1 |
| C-C | [CH2]C(N)=O + Br[CH]C1CCC1 | 85.6 |
| C-Br | NC(=O)C[CH]C1CCC1 + bromine atom, [Br] | 71.7 |